## Conformers (computed, gas phase, atoms numbered as in the SMILES, hydrogens last, from a machine-learned potential, ±0.1 kcal/mol)

### CC(=O)[C@@H]1CC[C@@]1(CC(C)(C)C)C(F)(F)F

conformer: shape | energy above the lowest (kcal/mol)
1: C1-C2-C4-C5 -172°; C6-C7-C8-C9 76°; C7-C8-C9-C10 -46°; C6-C7-C13-F14 179° | 0.00
2: C1-C2-C4-C5 -162°; C6-C7-C8-C9 71°; C7-C8-C9-C10 -161°; C6-C7-C13-F14 56° | 0.88
3: C1-C2-C4-C5 -120°; C6-C7-C8-C9 -176°; C7-C8-C9-C10 163°; C6-C7-C13-F14 -80° | 1.42
4: C1-C2-C4-C5 169°; C6-C7-C8-C9 -47°; C7-C8-C9-C10 176°; C6-C7-C13-F14 -68° | 3.84
5: C1-C2-C4-C5 -40°; C6-C7-C8-C9 -44°; C7-C8-C9-C10 -68°; C6-C7-C13-F14 173° | 4.06

### CC(=O)[C@@H]1CC[C@]1(CC(C)(C)C)C(F)(F)F

1: C1-C2-C4-C5 180°; C6-C7-C8-C9 -72°; C7-C8-C9-C10 45°; C6-C7-C13-F14 -179° | 0.00
2: C1-C2-C4-C5 -18°; C6-C7-C8-C9 -71°; C7-C8-C9-C10 -79°; C6-C7-C13-F14 177° | 0.48
3: C1-C2-C4-C5 -177°; C6-C7-C8-C9 75°; C7-C8-C9-C10 -166°; C6-C7-C13-F14 73° | 0.74
4: C1-C2-C4-C5 -173°; C6-C7-C8-C9 -76°; C7-C8-C9-C10 47°; C6-C7-C13-F14 -60° | 0.89
5: C1-C2-C4-C5 -166°; C6-C7-C8-C9 173°; C7-C8-C9-C10 -163°; C6-C7-C13-F14 75° | 1.11